Computed positions (Å), a relaxed molecule. Atoms in no particular order

Positions:
H1 1.254 -2.144 3.494
H2 0.129 0.893 1.344
C3 1.407 -1.937 1.366
H4 -2.859 3.882 -0.626
H5 -1.632 0.864 1.497
H6 2.484 -1.838 1.383
C7 2.331 0.396 -2.515
C8 -0.671 -2.244 2.548
H9 -1.194 -1.989 -0.790
P10 -0.850 2.684 0.027
C11 -0.759 1.516 1.447
H12 -1.211 -2.378 3.475
H13 3.229 0.977 -2.659
C14 -1.130 1.498 -1.322
H15 -2.151 1.339 -1.658
C16 -0.656 -2.029 0.148
C17 1.488 -1.664 -1.138
H18 0.817 -1.808 -1.985
H19 -0.403 0.095 -2.694
H20 1.533 1.833 -1.029
H21 -2.626 3.922 1.119
C22 0.714 -2.110 2.558
H23 -0.678 2.084 2.374
C24 1.280 0.929 -1.568
H25 2.855 -0.101 -0.441
H26 1.966 -0.109 -3.399
H27 -3.280 2.462 0.354
C28 -0.147 0.802 -1.912
C29 2.109 -0.288 -1.203
C30 -1.353 -2.207 1.339
H31 2.280 -2.412 -1.235
C32 -2.573 3.284 0.238
C33 0.730 -1.890 0.145
H34 -2.430 -2.311 1.320

Bonds of each atom but hydrogen, with their lengths:
C3: H6 1.082, C22 1.390, C33 1.397
C7: H13 1.079, C24 1.512, H26 1.082, C29 1.496
C8: H12 1.081, C22 1.392, C30 1.389
P10: C11 1.841, C14 1.818, C32 1.837
C11: H2 1.090, H5 1.091, P10 1.841, H23 1.090
C14: P10 1.818, H15 1.087, C28 1.341
C16: H9 1.082, C30 1.391, C33 1.393
C17: H18 1.090, C29 1.511, H31 1.094, C33 1.507
C22: H1 1.081, C3 1.390, C8 1.392
C24: C7 1.512, H20 1.082, C28 1.473, C29 1.517
C28: C14 1.341, H19 1.085, C24 1.473
C29: C7 1.496, C17 1.511, C24 1.517, H25 1.083
C30: C8 1.389, C16 1.391, H34 1.082
C32: H4 1.089, P10 1.837, H21 1.089, H27 1.090
C33: C3 1.397, C16 1.393, C17 1.507

Double bond: C14=C28
Aromatic bonds: C3:C22, C3:C33, C8:C22, C8:C30, C16:C30, C16:C33

SMILES: CP(C)/C=C\[C@@H]1C[C@@H]1Cc1ccccc1

Atoms in the order of the SMILES: C11, P10, C32, C14, C28, C24, C7, C29, C17, C33, C3, C22, C8, C30, C16